Calculated isomers (gas phase, 298.15 K, ±1 kJ/mol)

**C11H18ClN3O3S3Si**

| isomer | ΔH relative to the lowest isomer listed (kJ/mol) |
| --- | --- |
| C[Si](C)(C)CS(=O)(=O)[C@]1(Cl)CCS[C@H]1NC(=O)c1cnns1 | 5 |
| C[Si](C)(C)CS(=O)(=O)[C@]1(Cl)CCS[C@@H]1NC(=O)c1cnns1 | 0 |

**C9H9NO3S**

| isomer | ΔH relative to the lowest isomer listed (kJ/mol) |
| --- | --- |
| O=[N+]([O-])c1ccc(C/C(O)=C/S)cc1 | 0 |
| O=[N+]([O-])c1ccc(C/C(O)=C\S)cc1 | 15 |

**C10H18N2O2**

| isomer | ΔH relative to the lowest isomer listed (kJ/mol) |
| --- | --- |
| CC(=O)N[C@H]1CCC[C@H](NC(C)=O)C1 | 0 |
| CC(=O)N[C@H]1CCC[C@@H](NC(C)=O)C1 | 1 |

**C7H8O2**

| isomer | ΔH relative to the lowest isomer listed (kJ/mol) |
| --- | --- |
| C#CC[C@H](C=O)[C@H]1CO1 | 3 |
| C#CC[C@H](C=O)[C@@H]1CO1 | 0 |

**C7H9FO3**

| isomer | ΔH relative to the lowest isomer listed (kJ/mol) |
| --- | --- |
| CC(=O)O/C=C\[C@H](C=O)CF | 0 |
| CC(=O)O/C=C/[C@H](C=O)CF | 2 |

**C4H9N3**

| isomer | ΔH relative to the lowest isomer listed (kJ/mol) |
| --- | --- |
| CN(C)CN=C=N | 46 |
| CCCCN=[N+]=[N-] | 97 |
| N#CCNCCN | 0 |